**Calculated geometry and vibrations (gas phase, Å, at the energy minimum)**

CCC(=O)OCOC(C)=O, C6H10O4:

Harmonic vibrations (cm^-1): 36, 50, 56, 62, 84, 141, 187, 215, 271, 347, 385, 471, 543, 585, 615, 649, 698, 813, 837, 868, 1007, 1009, 1052, 1073, 1081, 1117, 1123, 1185, 1196, 1267, 1291, 1351, 1395, 1410, 1428, 1460, 1471, 1480, 1487, 1495, 1504, 1511, 1817, 1821, 3057, 3058, 3068, 3096, 3127, 3137, 3142, 3144, 3185, 3202
Zero-point energy: 425.6 kJ/mol
Entropy at 298.15 K (vibrations below 60 cm^-1 counted as 60): 450.1 J/(mol K)
Rotational constants (GHz): 3.006, 0.602, 0.598

20
C6H10O4
H 2.698 -2.899 1.249
H 0.954 -3.107 1.232
H -2.103 1.937 -2.836
H -2.359 0.405 -0.184
H -2.421 0.217 -2.698
O 0.100 1.016 0.367
O 1.698 -0.650 0.557
H -2.071 2.117 -0.306
O 1.372 -0.507 2.786
C 1.481 0.741 0.454
H 1.808 -3.036 2.791
C 1.780 -2.654 1.778
H 1.988 1.054 -0.451
C -0.443 0.911 -0.877
C -1.921 1.171 -0.827
H -3.622 1.380 -2.128
O 0.197 0.651 -1.859
C -2.556 1.176 -2.205
C 1.590 -1.170 1.811
H 1.831 1.246 1.346

CCC(=O)OCS, C4H8O2S:

Harmonic vibrations (cm^-1): 43, 85, 108, 213, 215, 305, 348, 356, 492, 583, 662, 729, 800, 815, 873, 989, 1029, 1086, 1116, 1118, 1207, 1291, 1305, 1358, 1405, 1428, 1469, 1472, 1504, 1512, 1794, 2715, 3057, 3058, 3097, 3107, 3136, 3142, 3179
Zero-point energy: 312.2 kJ/mol
Entropy at 298.15 K (vibrations below 60 cm^-1 counted as 60): 380.1 J/(mol K)
Rotational constants (GHz): 5.694, 1.050, 0.987

15
C4H8O2S
C -0.482 -1.686 -1.649
H -1.078 1.591 0.454
H 0.319 -2.299 -1.251
O -0.945 -0.783 -0.645
H 1.253 -0.514 -2.697
S 0.057 -0.884 -3.166
H 0.054 2.137 2.621
H 1.258 1.965 1.339
H 1.023 0.666 2.496
H -1.313 0.298 1.596
C -0.549 0.826 1.026
O 1.203 -0.322 -0.172
C 0.030 -0.137 0.029
C 0.510 1.436 1.925
H -1.342 -2.295 -1.905

CCC(=O)OCS(C)(=O)=O, C5H10O4S:

Harmonic vibrations (cm^-1): 34, 47, 68, 104, 192, 205, 211, 250, 259, 304, 343, 359, 466, 486, 541, 582, 658, 713, 756, 813, 850, 960, 983, 1003, 1016, 1072, 1119, 1129, 1172, 1218, 1285, 1293, 1337, 1357, 1386, 1404, 1429, 1457, 1460, 1469, 1471, 1504, 1512, 1805, 3058, 3060, 3065, 3085, 3098, 3138, 3142, 3166, 3173, 3196
Zero-point energy: 414.3 kJ/mol
Entropy at 298.15 K (vibrations below 60 cm^-1 counted as 60): 443.3 J/(mol K)
Rotational constants (GHz): 2.642, 0.652, 0.623

20
C5H10O4S
H 2.725 2.429 0.374
C -0.812 1.290 1.059
O -0.157 0.069 -1.167
H 1.632 1.538 -0.739
H -1.370 1.614 1.931
H -0.436 -2.518 0.459
H -1.112 -2.224 -2.527
H -2.034 -2.207 -0.165
H 1.201 3.184 -0.159
C 1.694 2.246 0.080
H 0.493 -2.541 -1.886
C -0.569 -2.681 -1.702
O 0.910 2.562 2.524
C -0.973 -2.065 -0.376
O -1.120 -0.068 0.855
S 0.930 1.549 1.508
O 1.509 0.264 1.758
H -1.040 1.902 0.188
C -0.691 -0.595 -0.317
H -0.781 -3.748 -1.699

CCC(=O)OCSC, C5H10O2S:

Harmonic vibrations (cm^-1): 17, 40, 82, 92, 165, 202, 217, 263, 333, 369, 501, 580, 658, 713, 777, 813, 833, 933, 974, 981, 1027, 1051, 1115, 1117, 1203, 1291, 1302, 1348, 1370, 1403, 1427, 1456, 1471, 1474, 1484, 1503, 1511, 1795, 3057, 3057, 3060, 3092, 3098, 3135, 3141, 3152, 3163, 3166
Zero-point energy: 388.9 kJ/mol
Entropy at 298.15 K (vibrations below 60 cm^-1 counted as 60): 418.6 J/(mol K)
Rotational constants (GHz): 3.757, 0.868, 0.782

18
C5H10O2S
C -0.612 0.230 -0.020
H -2.126 2.286 2.301
C 2.418 -1.569 -0.356
H 1.847 -2.487 -0.251
S 2.086 -0.802 -1.955
H 3.480 -1.801 -0.348
H -0.000 -0.674 -3.005
H -1.926 1.873 -0.166
C -1.740 1.338 1.933
C 0.299 -0.760 -1.966
H -0.099 -1.669 -1.523
H -0.976 0.983 2.620
O -0.273 0.383 -1.316
H 2.185 -0.899 0.465
O -0.468 -0.796 0.595
H -2.550 0.611 1.937
C -1.175 1.509 0.535
H -0.368 2.243 0.517